Tautomers (calculated, gas phase, 298.15 K, machine-learned potential, ±1.9 kJ/mol):

tautomer A: tautomer B | ΔH (A to B) (kJ/mol) | ΔG (A to B) (kJ/mol)
C=C1NC=CC=C1C(=O)O: Cc1ncccc1C(=O)O | -90.5 | -89.8
C=C1N=CC=CC1C(=O)O: Cc1ncccc1C(=O)O | -141.4 | -139.5
C=c1ncccc1=C(O)O: Cc1ncccc1C(=O)O | -182.3 | -183.6